## Computed enthalpies of isomers (isolated molecules, 298.15 K)

### C11H12ClNO2 (±0.2 kcal/mol)

isomer: ΔH relative to the lowest isomer listed (kcal/mol)
C/N=C(\CC(=O)O)Cc1ccc(Cl)cc1: 0.9
C/N=C(/CC(=O)O)Cc1ccc(Cl)cc1: 0.0

### C15H12N4O (±0.9 kcal/mol)

C(#Cc1cnon1)CCCc1ccc2cncnc2c1: 112.7
ON/C(=C\c1cccc2ccccc12)c1ncncn1: 66.4
O/N=C/c1cnc(Nc2ccccc2)c2ncccc12: 51.9
O=C(c1nnc[nH]1)[C@@H]1Cc2cnc3ccccc3c2C1: 27.8
O=C(Nc1ccccc1)Nc1ccnc2cccnc12: 3.1
O=C(Nc1cnc2ccccc2c1)Nc1ccccn1: 0.0

### C5H10OSi (±0.17 kcal/mol)

O=C[C@@H]1CC[C@H]1[SiH3]: 0.0
O=C[C@@H]1CC[C@@H]1[SiH3]: 0.0

### C15H13N (±0.7 kcal/mol)

C#CC/C(=C/c1ccc(C#N)cc1)C1CC1: 52.8
CC#C/C(=C\c1ccc(C#N)cc1)C1CC1: 45.6
C1=C(c2ccncc2)[C@@H]1Cc1ccccc1: 33.4
C1=C(Cc2ccccc2)[C@@H]1c1ccncc1: 32.8
C#CCC1=CCC[C@@H]1c1ccc(C#N)cc1: 29.9
C#C[C@@H]1C=CCC[C@H]1c1ccc(C#N)cc1: 29.0
C#CC[C@@H]1CCC=C1c1ccc(C#N)cc1: 28.1
Cc1ccc(C2=C[C@@H]2c2ccncc2)cc1: 27.9
C1=C(c2ccncc2)C[C@@H]1c1ccccc1: 10.1
N#Cc1ccc(C2=C[C@@H]3C=CC[C@H]2C3)cc1: 1.6
C=C(/C=C/c1ccccc1)c1ccncc1: 0.2
C=C(/C=C/c1ccncc1)c1ccccc1: 0.0

### C10H11Cl (±0.2 kcal/mol)

Cl[C@@H]1CC[C@@H]1c1ccccc1: 2.5
Cl[C@@H]1CC[C@H]1c1ccccc1: 0.0

### C10H19N3S (±0.2 kcal/mol)

S[C@@H]1CCC[C@@H](/N=C\C2CNNC2)C1: 3.7
S[C@@H]1CCC[C@H](/N=C\C2CNNC2)C1: 2.8
S[C@@H]1CCC[C@H](/N=C/C2CNNC2)C1: 1.8
S[C@@H]1CCC[C@@H](/N=C/C2CNNC2)C1: 0.0

### C8H13NO3 (±0.2 kcal/mol)

CC(C)(C)/C=N\OC(=O)CC=O: 2.5
CC(C)(C)/C=N/OC(=O)CC=O: 0.0

### C6H11NO2S (±0.2 kcal/mol)

CC(=O)N/C=C(\C)[S@@](C)=O: 3.3
CC(=O)N/C=C(/C)[S@@](C)=O: 0.0